Calculated electron affinities of radicals (isolated molecules, 298.15 K, from a machine-learned potential, ±0.4 kcal/mol)

| radical | anion | electron affinity (kcal/mol) |
| --- | --- | --- |
| CCC1CCC([O])C1 | CCC1CCC([O-])C1 | 43.5 |
| CS(=O)CCO[O] | CS(=O)CCO[O-] | 44.2 |
| [CH2]S(=O)CCOO | [CH2-]S(=O)CCOO | 51.8 |
| CS(=O)[CH]COO | CS(=O)[CH-]COO | 53.4 |
| C=CC=CC(=O)[S] | C=CC=CC(=O)[S-] | 69.5 |
| [O]B(O)C1=CCC1 | [O-]B(O)C1=CCC1 | 72.8 |